**Calculated deprotonation enthalpies (isolated molecules, 298.15 K, from a machine-learned potential, ±3 kJ/mol)**

**CSc1c[nH]c2cc(OC(C)=O)ccc12**

ion formed: atom; deprotonation enthalpy (kJ/mol)
CSc1c[n-]c2cc(OC(C)=O)ccc12: N; 1412
[CH2-]C(=O)Oc1ccc2c(SC)c[nH]c2c1: C; 1509

**COC(=O)C1(CN)Cc2c(CCO)ccnc21**

COC(=O)C1(CN)Cc2c(CC[O-])ccnc21: O; 1522